Reaction enthalpies from bond strengths (computed, isolated molecules, 298.15 K, bond dissociation enthalpies in kcal/mol, ±0.6 kcal/mol)

CCCOC1CC1OC + F (hydrogen fluoride) → CF (fluoromethane) + CCOC1CC1OC: ΔH 14.1 kcal/mol
  broken: C-C in CCCOC1CC1OC 90.6, F-H in F (hydrogen fluoride) 136.3
  formed: C-F in CF (fluoromethane) 110.3, C-H in CCOC1CC1OC 102.5

CCCOc1cccc([N+](=O)[O-])c1Cl + F (hydrogen fluoride) → O=[N+]([O-])c1cccc(F)c1Cl + CCCO (1-propanol): ΔH 9.7 kcal/mol
  broken: C-O in CCCOc1cccc([N+](=O)[O-])c1Cl 102.9, F-H in F (hydrogen fluoride) 136.3
  formed: C-F in O=[N+]([O-])c1cccc(F)c1Cl 124.9, O-H in CCCO (1-propanol) 104.6